**Calculated geometry and vibrations (gas phase, Å, at the energy minimum)**

O=C(O[C@@H]1CCCC[C@@H]2SCS[C@H]21)c1cccc2onnc12, C15H16N2O3S2

Harmonic vibrations (cm^-1): 12, 20, 30, 51, 52, 99, 124, 138, 169, 187, 212, 228, 250, 268, 279, 292, 313, 347, 368, 402, 423, 433, 469, 488, 504, 511, 571, 582, 600, 607, 653, 655, 719, 760, 761, 772, 774, 782, 804, 819, 832, 866, 876, 880, 898, 914, 937, 944, 975, 985, 1003, 1003, 1041, 1058, 1069, 1085, 1102, 1113, 1134, 1164, 1168, 1170, 1206, 1212, 1221, 1240, 1253, 1258, 1259, 1298, 1309, 1322, 1336, 1362, 1376, 1379, 1382, 1388, 1398, 1406, 1418, 1446, 1468, 1485, 1487, 1490, 1500, 1503, 1531, 1642, 1654, 1775, 3018, 3029, 3030, 3038, 3042, 3056, 3069, 3071, 3079, 3081, 3084, 3092, 3137, 3200, 3216, 3227
Zero-point energy: 8.072 eV
Entropy at 298.15 K (vibrations below 60 cm^-1 counted as 60): 590.5 J/(mol K)
Rotational constants (GHz): 0.441, 0.136, 0.134

38
O=C(O[C@@H]1CCCC[C@@H]2SCS[C@H]21)c1cccc2onnc12 C15H16N2O3S2
C 0.38 -1.19 2.62
H 2.21 -1.17 -2.43
H -4.14 2.81 -1.34
H -1.67 -1.34 -0.71
C 1.16 -0.04 2.86
N 1.55 1.02 2.06
H -2.53 3.36 -0.85
C 1.72 0.18 4.11
H 0.42 2.17 -2.76
C -0.80 -0.69 -0.84
C 0.00 1.36 -3.37
C 0.19 -1.39 -1.75
S -2.86 1.01 -0.47
C -3.08 2.57 -1.34
O -0.81 -2.58 1.10
C -1.34 0.97 -2.75
C 1.02 0.24 -3.52
C 1.56 -0.69 5.18
H -0.53 1.42 -0.82
N 2.26 1.81 2.71
H -1.75 0.09 -3.25
H -0.37 -2.95 3.52
C 0.80 -1.81 4.94
H 0.56 -2.26 -1.19
C 1.35 -0.52 -2.24
S -2.53 2.34 -3.04
C -0.28 -1.52 1.32
C 0.22 -2.06 3.68
H 2.00 -0.49 6.15
H 0.63 -2.53 5.73
O -0.20 -0.50 0.47
C -1.25 0.71 -1.24
H 0.65 -0.48 -4.26
H 1.93 0.67 -3.93
O 2.41 1.32 4.07
H 1.66 0.17 -1.45
H -0.18 1.79 -4.36
H -0.35 -1.79 -2.60

O=C(O)[C@@H](NF)B(O)O, C2H5BFNO4

Harmonic vibrations (cm^-1): 60, 73, 116, 130, 172, 282, 322, 357, 465, 510, 543, 588, 614, 674, 697, 721, 869, 895, 953, 1020, 1056, 1078, 1163, 1168, 1231, 1305, 1369, 1409, 1478, 1492, 1811, 3083, 3429, 3768, 3793, 3854
Zero-point energy: 2.638 eV
Entropy at 298.15 K (vibrations below 60 cm^-1 counted as 60): 399.9 J/(mol K)
Rotational constants (GHz): 1.816, 1.460, 0.935

14
O=C(O)[C@@H](NF)B(O)O C2H5BFNO4
O -0.61 1.99 1.19
N 0.70 1.10 -1.07
C -0.00 -1.22 -0.69
H -0.02 0.97 -1.78
H -1.73 0.24 2.46
C 0.50 0.06 -0.07
H -0.08 -3.06 -0.40
B -0.50 0.65 1.04
O -1.19 -0.21 1.81
H -0.07 2.45 0.54
O -0.65 -1.26 -1.70
O 0.33 -2.30 0.03
F 1.86 0.72 -1.81
H 1.45 -0.12 0.43

CC(=O)OC(=O)/C=C/[C@@H](O)C=O, C7H8O5

Harmonic vibrations (cm^-1): 28, 37, 72, 77, 95, 138, 176, 192, 210, 272, 302, 334, 418, 442, 446, 541, 601, 609, 699, 736, 780, 810, 861, 876, 967, 1004, 1009, 1030, 1037, 1076, 1161, 1187, 1206, 1252, 1302, 1324, 1353, 1393, 1407, 1428, 1473, 1487, 1707, 1780, 1792, 1859, 2962, 2990, 3075, 3160, 3165, 3177, 3233, 3720
Zero-point energy: 3.996 eV
Entropy at 298.15 K (vibrations below 60 cm^-1 counted as 60): 473.4 J/(mol K)
Rotational constants (GHz): 2.563, 0.340, 0.325

20
CC(=O)OC(=O)/C=C/[C@@H](O)C=O C7H8O5
H -0.73 4.53 -1.43
H -1.39 -2.73 2.39
H -0.90 3.24 -0.21
H -1.72 3.10 -1.75
O 1.06 3.26 -2.73
C 0.52 -0.45 -0.21
O 0.77 1.57 -1.33
C -0.15 0.64 -0.96
C -0.82 3.46 -1.27
C -0.21 -1.48 0.23
C 0.37 2.80 -1.88
H 1.58 -0.40 -0.05
C 0.36 -2.63 1.00
O 1.75 -2.56 1.12
C -0.29 -2.69 2.37
H 1.94 -2.61 2.06
H -1.28 -1.50 0.02
O -1.32 0.70 -1.23
H 0.07 -3.55 0.48
O 0.38 -2.70 3.37

CC(=O)OC(=O)/C=C\[C@@H](O)C=O, C7H8O5

Harmonic vibrations (cm^-1): 25, 46, 63, 93, 117, 123, 137, 183, 252, 284, 327, 363, 411, 422, 474, 526, 571, 624, 680, 724, 787, 824, 840, 884, 923, 995, 1022, 1028, 1072, 1080, 1136, 1159, 1223, 1233, 1256, 1321, 1379, 1409, 1418, 1436, 1478, 1486, 1677, 1767, 1779, 1872, 3033, 3041, 3065, 3141, 3182, 3185, 3216, 3705
Zero-point energy: 3.998 eV
Entropy at 298.15 K (vibrations below 60 cm^-1 counted as 60): 471.1 J/(mol K)
Rotational constants (GHz): 2.518, 0.404, 0.370

20
CC(=O)OC(=O)/C=C\[C@@H](O)C=O C7H8O5
C -0.63 1.74 0.88
C 0.06 -0.20 -0.48
O 0.64 -0.84 0.36
O -0.23 -2.77 -1.48
O 0.06 -0.55 -1.81
H -0.86 -0.60 2.40
H 0.39 -1.34 -4.20
C -0.63 0.34 2.91
O -0.96 0.55 4.05
C 0.19 -1.89 -2.16
H 1.90 -1.70 -3.39
H 0.81 -3.04 -3.83
H -1.25 1.42 -1.11
H -1.18 2.66 0.96
O 0.32 2.53 2.91
C 0.86 -2.01 -3.49
C -0.68 1.05 -0.27
C 0.14 1.39 2.12
H 1.09 0.93 1.85
H -0.05 2.32 3.77